Dissociation curves (computed, isolated molecules, molecules kept rigid in the shapes that they have in contact, zero with the same shapes far apart, from a machine-learned potential, ±0.004 eV)

O and c1ccc2ccccc2c1, O···C

{"distance_angstrom": 3.04, "interaction_energy_ev": -0.088}
{"distance_angstrom": 3.24, "interaction_energy_ev": -0.142}
{"distance_angstrom": 3.44, "interaction_energy_ev": -0.155}
{"distance_angstrom": 3.64, "interaction_energy_ev": -0.148}
{"distance_angstrom": 3.84, "interaction_energy_ev": -0.133}
{"distance_angstrom": 4.14, "interaction_energy_ev": -0.107}
{"distance_angstrom": 4.44, "interaction_energy_ev": -0.085}
{"distance_angstrom": 4.94, "interaction_energy_ev": -0.057}
{"distance_angstrom": 5.44, "interaction_energy_ev": -0.038}
{"distance_angstrom": 6.44, "interaction_energy_ev": -0.019}
{"distance_angstrom": 7.44, "interaction_energy_ev": -0.011}
{"distance_angstrom": 9.44, "interaction_energy_ev": -0.004}

CC(=S)OCBr and O=c1cccc[nH]1, S···H

{"distance_angstrom": 2.05, "interaction_energy_ev": -0.182}
{"distance_angstrom": 2.25, "interaction_energy_ev": -0.322}
{"distance_angstrom": 2.45, "interaction_energy_ev": -0.354}
{"distance_angstrom": 2.65, "interaction_energy_ev": -0.336}
{"distance_angstrom": 2.85, "interaction_energy_ev": -0.295}
{"distance_angstrom": 3.15, "interaction_energy_ev": -0.227}
{"distance_angstrom": 3.45, "interaction_energy_ev": -0.167}
{"distance_angstrom": 3.95, "interaction_energy_ev": -0.097}
{"distance_angstrom": 4.45, "interaction_energy_ev": -0.057}
{"distance_angstrom": 5.45, "interaction_energy_ev": -0.021}
{"distance_angstrom": 6.45, "interaction_energy_ev": -0.010}
{"distance_angstrom": 8.45, "interaction_energy_ev": -0.003}

O=C=C[C@@H]1CO1 and NC=O, O···H

{"distance_angstrom": 1.52, "interaction_energy_ev": -0.156}
{"distance_angstrom": 1.72, "interaction_energy_ev": -0.372}
{"distance_angstrom": 1.92, "interaction_energy_ev": -0.418}
{"distance_angstrom": 2.12, "interaction_energy_ev": -0.392}
{"distance_angstrom": 2.32, "interaction_energy_ev": -0.341}
{"distance_angstrom": 2.62, "interaction_energy_ev": -0.261}
{"distance_angstrom": 2.92, "interaction_energy_ev": -0.194}
{"distance_angstrom": 3.42, "interaction_energy_ev": -0.120}
{"distance_angstrom": 3.92, "interaction_energy_ev": -0.077}
{"distance_angstrom": 4.92, "interaction_energy_ev": -0.036}
{"distance_angstrom": 5.92, "interaction_energy_ev": -0.019}
{"distance_angstrom": 7.92, "interaction_energy_ev": -0.008}

COCC1CC1 and c1ccoc1, O···C

{"distance_angstrom": 2.90, "interaction_energy_ev": -0.065}
{"distance_angstrom": 3.10, "interaction_energy_ev": -0.144}
{"distance_angstrom": 3.30, "interaction_energy_ev": -0.161}
{"distance_angstrom": 3.50, "interaction_energy_ev": -0.151}
{"distance_angstrom": 3.70, "interaction_energy_ev": -0.132}
{"distance_angstrom": 4.00, "interaction_energy_ev": -0.100}
{"distance_angstrom": 4.30, "interaction_energy_ev": -0.074}
{"distance_angstrom": 4.80, "interaction_energy_ev": -0.045}
{"distance_angstrom": 5.30, "interaction_energy_ev": -0.027}
{"distance_angstrom": 6.30, "interaction_energy_ev": -0.012}
{"distance_angstrom": 7.30, "interaction_energy_ev": -0.006}
{"distance_angstrom": 9.30, "interaction_energy_ev": -0.002}

Cl[C@@H]1CSCS1 and CC(C)=O, S···C

{"distance_angstrom": 3.08, "interaction_energy_ev": -0.116}
{"distance_angstrom": 3.28, "interaction_energy_ev": -0.215}
{"distance_angstrom": 3.48, "interaction_energy_ev": -0.237}
{"distance_angstrom": 3.68, "interaction_energy_ev": -0.224}
{"distance_angstrom": 3.88, "interaction_energy_ev": -0.197}
{"distance_angstrom": 4.18, "interaction_energy_ev": -0.154}
{"distance_angstrom": 4.48, "interaction_energy_ev": -0.116}
{"distance_angstrom": 4.98, "interaction_energy_ev": -0.073}
{"distance_angstrom": 5.48, "interaction_energy_ev": -0.046}
{"distance_angstrom": 6.48, "interaction_energy_ev": -0.020}
{"distance_angstrom": 7.48, "interaction_energy_ev": -0.011}
{"distance_angstrom": 9.48, "interaction_energy_ev": -0.004}

CN(C)CCF and c1cnc[nH]1, N···C

{"distance_angstrom": 2.91, "interaction_energy_ev": -0.128}
{"distance_angstrom": 3.11, "interaction_energy_ev": -0.243}
{"distance_angstrom": 3.31, "interaction_energy_ev": -0.270}
{"distance_angstrom": 3.51, "interaction_energy_ev": -0.255}
{"distance_angstrom": 3.71, "interaction_energy_ev": -0.225}
{"distance_angstrom": 4.01, "interaction_energy_ev": -0.175}
{"distance_angstrom": 4.31, "interaction_energy_ev": -0.132}
{"distance_angstrom": 4.81, "interaction_energy_ev": -0.082}
{"distance_angstrom": 5.31, "interaction_energy_ev": -0.053}
{"distance_angstrom": 6.31, "interaction_energy_ev": -0.024}
{"distance_angstrom": 7.31, "interaction_energy_ev": -0.013}
{"distance_angstrom": 9.31, "interaction_energy_ev": -0.005}